Conformers, calculated (isolated molecules, atoms numbered as in the SMILES, hydrogens last, machine-learned potential, ±0.4 kJ/mol):

**N#CCCOC(=O)CCO**

conformer,shape,energy above the lowest (kJ/mol)
1,C2-C3-C4-O5 58°; C3-C4-O5-C6 78°; C4-O5-C6-O7 -1°; O5-C6-C8-C9 173°; C6-C8-C9-O10 64°; hydrogen bond O10-H···O7 2.18 Å,0.00
2,C2-C3-C4-O5 174°; C3-C4-O5-C6 80°; C4-O5-C6-O7 -3°; O5-C6-C8-C9 172°; C6-C8-C9-O10 64°; hydrogen bond O10-H···O7 2.18 Å,1.18
3,C2-C3-C4-O5 64°; C3-C4-O5-C6 -179°; C4-O5-C6-O7 -3°; O5-C6-C8-C9 169°; C6-C8-C9-O10 64°; hydrogen bond O10-H···O7 2.15 Å,2.36
4,C2-C3-C4-O5 180°; C3-C4-O5-C6 -179°; C4-O5-C6-O7 1°; O5-C6-C8-C9 -173°; C6-C8-C9-O10 -64°; hydrogen bond O10-H···O7 2.18 Å,2.61
5,C2-C3-C4-O5 -56°; C3-C4-O5-C6 102°; C4-O5-C6-O7 5°; O5-C6-C8-C9 122°; C6-C8-C9-O10 -70°; hydrogen bond O10-H···N1 2.16 Å,3.94

**N#CCCOC(=O)CCc1ccccc1**

conformer,shape,energy above the lowest (kJ/mol)
1,C2-C3-C4-O5 70°; C3-C4-O5-C6 81°; C4-O5-C6-O7 -1°; O5-C6-C8-C9 56°; C6-C8-C9-C10 54°,0.00
2,C2-C3-C4-O5 -63°; C3-C4-O5-C6 179°; C4-O5-C6-O7 3°; O5-C6-C8-C9 54°; C6-C8-C9-C10 57°,3.48
3,C2-C3-C4-O5 173°; C3-C4-O5-C6 78°; C4-O5-C6-O7 2°; O5-C6-C8-C9 48°; C6-C8-C9-C10 52°,4.26
4,C2-C3-C4-O5 -175°; C3-C4-O5-C6 -80°; C4-O5-C6-O7 2°; O5-C6-C8-C9 141°; C6-C8-C9-C10 -67°,4.64
5,C2-C3-C4-O5 174°; C3-C4-O5-C6 80°; C4-O5-C6-O7 0°; O5-C6-C8-C9 -147°; C6-C8-C9-C10 70°,4.67